**Computed geometry and vibrations (gas phase, Å, at the energy minimum)**

**Cc1nc(CP(C)C)ns1, C6H11N2PS**

21
Cc1nc(CP(C)C)ns1
H -0.5159 -1.6952 -1.5592
C 0.5135 0.0898 3.5142
C -0.6566 -1.1511 -2.4928
C -1.8152 0.8406 -0.9041
N 1.5079 -1.1731 -0.0432
S 1.4212 -1.6974 1.5156
P -0.5979 0.6673 -2.2672
H -1.6540 0.1215 -0.1007
H -1.6245 -1.4114 -2.9214
H 0.1176 -1.4579 -3.1950
C 1.0985 0.0804 -0.0648
H 0.6458 -0.7946 4.1324
H 1.1627 0.8796 3.8864
C 0.8342 -0.1951 2.0871
C 1.0084 0.8407 -1.3378
N 0.7101 0.6692 1.1130
H -1.7635 1.8459 -0.4887
H -2.8125 0.6927 -1.3180
H 1.7921 0.5159 -2.0209
H 1.1442 1.9015 -1.1329
H -0.5161 0.4308 3.5980

Vibrational wavenumbers, cm⁻¹: 16, 44, 71, 92, 177, 196, 215, 235, 251, 276, 286, 344, 378, 548, 590, 600, 666, 695, 726, 730, 770, 778, 834, 853, 925, 926, 970, 992, 1040, 1044, 1153, 1217, 1233, 1320, 1335, 1350, 1412, 1439, 1460, 1465, 1474, 1475, 1478, 1484, 1496, 1544, 3031, 3033, 3057, 3070, 3118, 3122, 3127, 3129, 3130, 3135, 3146
Zero-point energy: 103.9 kcal/mol
Entropy at 298.15 K (vibrations below 60 cm^-1 counted as 60): 453.8 J/(mol K)
Rotational constants (GHz): 1.890, 0.619, 0.549

**CC(C)(C)CC(=O)Nc1cccc(O)c1, C12H17NO2**

32
CC(C)(C)CC(=O)Nc1cccc(O)c1
H -0.6539 -4.3272 -1.2149
H 1.7953 -1.8166 -2.4512
H 1.3434 -0.5095 -1.3592
H -0.9680 2.8269 -1.3551
C -0.9484 -1.7820 -0.3226
C -0.1024 4.4795 1.4818
H -0.0882 1.2378 2.5268
C 0.2947 -2.3878 -1.0069
O 0.3814 3.6233 3.6164
C -0.4619 4.2643 0.1582
H -0.9018 -3.2585 -2.6004
C -0.5537 1.8888 0.5365
C -0.1930 2.0854 1.8683
C 0.0281 3.3817 2.3229
N -0.8056 0.6157 -0.0006
H 0.6626 -4.0404 -2.3552
O -0.2742 -0.7651 1.7375
C -0.6444 -0.6114 0.5870
H -0.5662 5.1072 -0.5099
H 0.2554 -0.9889 -2.6710
H 2.1523 -3.3390 -0.4703
H 1.6645 -2.0634 0.6549
C -0.6878 2.9823 -0.3215
H -1.6669 -1.4913 -1.0936
H -1.0943 0.6085 -0.9631
H 0.4446 2.7853 4.0805
H 0.8478 -3.6207 0.6892
H -1.4152 -2.5440 0.3013
C -0.1803 -3.5733 -1.8446
C 0.9585 -1.3605 -1.9216
H 0.0771 5.4708 1.8691
C 1.3004 -2.8779 0.0315

Vibrational wavenumbers, cm⁻¹: 19, 34, 44, 80, 145, 174, 224, 231, 246, 268, 285, 288, 315, 323, 364, 377, 392, 417, 436, 456, 461, 534, 542, 558, 619, 657, 698, 733, 782, 785, 811, 874, 888, 916, 932, 953, 954, 965, 979, 985, 999, 1014, 1056, 1066, 1105, 1143, 1175, 1204, 1211, 1236, 1271, 1281, 1302, 1323, 1348, 1352, 1374, 1403, 1408, 1434, 1483, 1484, 1487, 1490, 1493, 1513, 1514, 1522, 1536, 1573, 1658, 1664, 1746, 3019, 3024, 3031, 3035, 3093, 3099, 3103, 3104, 3107, 3110, 3127, 3174, 3198, 3218, 3227, 3635, 3836
Zero-point energy: 171.2 kcal/mol
Entropy at 298.15 K (vibrations below 60 cm^-1 counted as 60): 509.2 J/(mol K)
Rotational constants (GHz): 1.410, 0.276, 0.250

**COCC/C=C/[SiH3], C5H12OSi**

19
COCC/C=C/[SiH3]
H 0.8282 0.8410 1.4024
H 3.1577 -1.8514 1.2510
H 2.4998 -1.1936 2.7660
H -2.6616 0.8630 -3.7526
Si -1.3735 1.0902 -3.0648
H -2.2192 1.4943 -0.6702
H -1.6425 0.4133 1.3575
H -0.9357 2.4639 -3.3897
H -1.3124 -1.3037 1.1151
H 3.0124 -0.0934 1.4676
C -0.9409 -0.2958 0.9158
C -1.5404 0.8601 -1.2360
H -0.3750 0.1292 -3.5738
C 0.4057 -0.1523 1.5995
H 0.2952 -0.2607 2.6850
C -0.8526 -0.0718 -0.5621
H -0.1633 -0.7211 -1.0924
C 2.5490 -1.0615 1.6807
O 1.2690 -1.1498 1.1010

Vibrational wavenumbers, cm⁻¹: 48, 81, 90, 131, 152, 202, 234, 273, 333, 394, 518, 624, 659, 781, 821, 860, 914, 950, 956, 978, 1022, 1039, 1094, 1110, 1172, 1185, 1194, 1249, 1260, 1311, 1331, 1370, 1418, 1473, 1482, 1500, 1513, 1530, 1663, 2239, 2244, 2253, 2978, 2996, 3013, 3040, 3051, 3091, 3113, 3142, 3148
Zero-point energy: 99.0 kcal/mol
Entropy at 298.15 K (vibrations below 60 cm^-1 counted as 60): 409.2 J/(mol K)
Rotational constants (GHz): 5.126, 0.733, 0.671

**COCC/C=C\[SiH3], C5H12OSi**

19
COCC/C=C\[SiH3]
H -1.2842 -1.4763 2.2822
H 1.8249 -1.2234 1.5880
O -0.8459 -0.1974 0.7832
C -0.2742 1.1940 -1.0441
H -0.7094 1.8305 -1.8153
C 0.7189 0.2497 -1.6577
Si 2.2561 -0.0868 0.7514
H 3.7349 -0.0435 0.7970
H -2.1615 -1.7953 0.7691
C -1.3971 0.4516 -0.3401
H -1.8557 -0.2854 -1.0118
C -1.7871 -1.0145 1.4375
H 0.5383 -0.0104 -2.6970
H -2.6359 -0.4267 1.8006
C 1.7521 -0.3211 -1.0232
H -2.1788 1.1515 -0.0217
H 2.3547 -1.0095 -1.6097
H 1.7433 1.1701 1.3237
H 0.2065 1.8429 -0.3122

Vibrational wavenumbers, cm⁻¹: 44, 78, 104, 190, 198, 223, 250, 300, 371, 465, 497, 624, 660, 753, 764, 853, 913, 947, 962, 981, 1011, 1029, 1054, 1098, 1173, 1184, 1200, 1239, 1263, 1295, 1358, 1401, 1417, 1480, 1487, 1500, 1512, 1527, 1655, 2229, 2250, 2267, 2976, 2996, 3015, 3052, 3058, 3102, 3115, 3136, 3140
Zero-point energy: 99.2 kcal/mol
Entropy at 298.15 K (vibrations below 60 cm^-1 counted as 60): 397.9 J/(mol K)
Rotational constants (GHz): 2.704, 1.524, 1.108

**C[C@H](c1nnn(B(O)O)n1)[C@H](C=O)c1cc(F)ccn1, C10H11BFN5O3**

31
C[C@H](c1nnn(B(O)O)n1)[C@H](C=O)c1cc(F)ccn1
C 2.0869 -0.9916 0.3563
C -1.3182 -0.2144 -0.0765
C 0.4975 0.4301 3.1988
H -3.2076 0.4536 1.7880
C 2.5970 1.6259 -0.1870
N -1.3273 -1.5519 -0.3377
H -2.1386 0.4330 3.1932
N -1.4988 0.5008 -1.1714
H 0.7577 1.5008 3.1472
H 0.1030 -1.2931 2.0229
O -1.8946 1.1238 -3.9539
C -1.1061 0.3460 1.2885
B -1.8302 -0.1559 -3.5573
H -1.8788 -2.0358 -3.9768
H -0.9898 1.4245 1.1759
C 3.1026 -0.6539 -0.5166
F 3.8222 -1.6205 -1.0878
C 1.3583 0.0532 0.9184
O 0.4442 -0.1574 4.2502
N -1.5182 -1.6722 -1.6172
H 2.7732 2.6758 -0.3788
N 1.6038 1.3428 0.6575
N -1.6219 -0.4425 -2.1099
C 0.2135 -0.2213 1.8600
O -1.9435 -1.1823 -4.4135
H -1.7880 1.7349 -3.2198
H -2.4238 -1.0511 2.2828
C -2.2929 0.0267 2.1952
H 1.8615 -2.0243 0.5762
H 4.1742 0.9300 -1.4956
C 3.3830 0.6663 -0.8113

Vibrational wavenumbers, cm⁻¹: 11, 25, 28, 51, 64, 82, 110, 116, 140, 148, 202, 231, 237, 242, 251, 287, 314, 373, 383, 436, 463, 474, 484, 518, 544, 556, 615, 637, 645, 650, 680, 725, 735, 764, 792, 814, 848, 884, 908, 955, 987, 996, 1004, 1016, 1042, 1052, 1061, 1084, 1093, 1107, 1116, 1142, 1164, 1207, 1232, 1251, 1260, 1263, 1298, 1311, 1331, 1342, 1363, 1403, 1408, 1424, 1436, 1456, 1502, 1506, 1516, 1560, 1564, 1633, 1645, 1776, 2959, 3046, 3079, 3097, 3130, 3132, 3184, 3219, 3228, 3837, 3842
Zero-point energy: 142.6 kcal/mol
Entropy at 298.15 K (vibrations below 60 cm^-1 counted as 60): 580.7 J/(mol K)
Rotational constants (GHz): 0.415, 0.262, 0.194

**C[C@H](c1nnn(B(O)O)n1)[C@@H](C=O)c1cc(F)ccn1, C10H11BFN5O3**

31
C[C@H](c1nnn(B(O)O)n1)[C@@H](C=O)c1cc(F)ccn1
C 3.9368 2.5412 0.6759
C 3.6061 1.6149 -0.3045
N -2.8503 -2.1721 -0.8170
N -3.4297 -1.3847 0.0827
C -1.5436 -0.5984 -0.5131
H 0.2738 -0.0054 -1.3800
N 2.5053 0.8613 -0.2794
B -3.4664 -3.4330 -1.3192
O 0.4444 -2.0877 1.6920
F 3.3182 3.5396 2.7060
C 0.8903 -1.3215 0.8754
N -1.6623 -1.7103 -1.2156
H -5.0146 -3.1864 -0.1991
H 1.2271 1.9974 2.6334
O -4.6670 -3.8022 -0.8495
C 1.6744 1.0080 0.7595
C -0.7899 1.7567 -0.7408
H -1.9516 -3.7546 -2.4548
C 0.4526 0.1278 0.7570
O -2.7971 -4.1535 -2.2314
H 4.8334 3.1386 0.6217
H 0.0801 2.4070 -0.8054
H -0.1859 0.3539 1.6117
N -2.6231 -0.3874 0.2895
H -1.3654 1.8615 -1.6591
C 1.9100 1.8993 1.8030
H -1.4145 2.0819 0.0900
H 1.6508 -1.6358 0.1403
C -0.3585 0.3058 -0.5481
C 3.0573 2.6650 1.7340
H 4.2593 1.4732 -1.1552

Vibrational wavenumbers, cm⁻¹: 18, 23, 32, 41, 57, 86, 112, 115, 135, 152, 206, 216, 239, 246, 253, 278, 337, 361, 386, 442, 465, 482, 485, 518, 539, 552, 612, 627, 642, 649, 666, 726, 741, 769, 787, 833, 848, 885, 908, 954, 988, 1003, 1005, 1021, 1029, 1043, 1053, 1072, 1096, 1105, 1118, 1148, 1172, 1207, 1234, 1252, 1260, 1264, 1293, 1310, 1327, 1346, 1366, 1404, 1406, 1419, 1436, 1456, 1502, 1506, 1516, 1558, 1564, 1633, 1645, 1776, 2956, 3047, 3078, 3091, 3128, 3134, 3184, 3218, 3228, 3838, 3843
Zero-point energy: 142.5 kcal/mol
Entropy at 298.15 K (vibrations below 60 cm^-1 counted as 60): 581.1 J/(mol K)
Rotational constants (GHz): 0.993, 0.141, 0.138